# Dissociation curves (calculated, gas phase, molecules kept rigid in the shapes that they have in contact, zero with the same shapes far apart, machine-learned potential, ±0.004 eV)

## C#CCCCC and c1ccoc1 (furan), C···C

distance (Å),interaction energy (eV)
3.15,-0.085
3.35,-0.164
3.55,-0.182
3.75,-0.172
3.95,-0.151
4.25,-0.117
4.55,-0.088
5.05,-0.053
5.55,-0.033
6.55,-0.014
7.55,-0.007
9.55,-0.002

## C[S@@](=O)CCCl and c1ccoc1 (furan), C···C

distance (Å),interaction energy (eV)
2.91,-0.139
3.11,-0.231
3.31,-0.252
3.51,-0.239
3.71,-0.212
4.01,-0.166
4.31,-0.125
4.81,-0.076
5.31,-0.045
6.31,-0.017
7.31,-0.007
9.31,-0.001

## ClC(Cl)Cl (chloroform) and FF (fluorine), Cl···F

distance (Å),interaction energy (eV)
2.69,-0.013
2.89,-0.046
3.09,-0.052
3.29,-0.049
3.49,-0.041
3.79,-0.030
4.09,-0.021
4.59,-0.012
5.09,-0.006
6.09,-0.002
7.09,-0.001
9.09,0.000

## OCC(Br)CO and NC=O (formamide), H···O

distance (Å),interaction energy (eV)
1.42,-0.175
1.62,-0.433
1.82,-0.489
2.02,-0.459
2.22,-0.398
2.52,-0.300
2.82,-0.218
3.32,-0.127
3.82,-0.077
4.82,-0.033
5.82,-0.017
7.82,-0.007